Bond lengths and angles (computed, gas phase, atoms numbered as in the SMILES, hydrogens last)

CO[C@@H]1C(=O)NC(=O)[C@@H]1Oc1ccccc1

{"bond": "C1-O2", "length_angstrom": 1.422}
{"bond": "O2-C3", "length_angstrom": 1.400}
{"bond": "C3-C4", "length_angstrom": 1.533}
{"bond": "C4=O5", "length_angstrom": 1.205}
{"bond": "C4-N6", "length_angstrom": 1.381}
{"bond": "N6-C7", "length_angstrom": 1.388}
{"bond": "C7=O8", "length_angstrom": 1.198}
{"bond": "C7-C9", "length_angstrom": 1.529}
{"bond": "C9-O10", "length_angstrom": 1.390}
{"bond": "O10-C11", "length_angstrom": 1.367}
{"bond": "C11:C12", "length_angstrom": 1.390}
{"bond": "C12:C13", "length_angstrom": 1.395}
{"bond": "C13:C14", "length_angstrom": 1.386}
{"bond": "C14:C15", "length_angstrom": 1.394}
{"bond": "C15:C16", "length_angstrom": 1.384}
{"bond": "C9-C3", "length_angstrom": 1.539}
{"bond": "C16:C11", "length_angstrom": 1.394}

{"angle": "C1-O2-C3", "value_degrees": 112.9}
{"angle": "O2-C3-C4", "value_degrees": 109.3}
{"angle": "O2-C3-C9", "value_degrees": 108.5}
{"angle": "C4-C3-C9", "value_degrees": 103.2}
{"angle": "C3-C4-O5", "value_degrees": 127.1}
{"angle": "C3-C4-N6", "value_degrees": 107.1}
{"angle": "O5-C4-N6", "value_degrees": 125.7}
{"angle": "C4-N6-C7", "value_degrees": 114.6}
{"angle": "N6-C7-O8", "value_degrees": 125.8}
{"angle": "N6-C7-C9", "value_degrees": 106.2}
{"angle": "O8-C7-C9", "value_degrees": 127.9}
{"angle": "C7-C9-O10", "value_degrees": 108.6}
{"angle": "C7-C9-C3", "value_degrees": 104.2}
{"angle": "O10-C9-C3", "value_degrees": 116.1}

CO[C@@H]1C(=O)NC(=O)[C@H]1Oc1ccccc1

{"bond": "C1-O2", "length_angstrom": 1.424}
{"bond": "O2-C3", "length_angstrom": 1.405}
{"bond": "C3-C4", "length_angstrom": 1.533}
{"bond": "C4=O5", "length_angstrom": 1.204}
{"bond": "C4-N6", "length_angstrom": 1.381}
{"bond": "N6-C7", "length_angstrom": 1.384}
{"bond": "C7=O8", "length_angstrom": 1.199}
{"bond": "C7-C9", "length_angstrom": 1.530}
{"bond": "C9-O10", "length_angstrom": 1.406}
{"bond": "O10-C11", "length_angstrom": 1.371}
{"bond": "C11:C12", "length_angstrom": 1.394}
{"bond": "C12:C13", "length_angstrom": 1.385}
{"bond": "C13:C14", "length_angstrom": 1.394}
{"bond": "C14:C15", "length_angstrom": 1.386}
{"bond": "C15:C16", "length_angstrom": 1.396}
{"bond": "C9-C3", "length_angstrom": 1.531}
{"bond": "C16:C11", "length_angstrom": 1.390}

{"angle": "C1-O2-C3", "value_degrees": 113.3}
{"angle": "O2-C3-C4", "value_degrees": 110.4}
{"angle": "O2-C3-C9", "value_degrees": 109.2}
{"angle": "C4-C3-C9", "value_degrees": 104.9}
{"angle": "C3-C4-O5", "value_degrees": 127.2}
{"angle": "C3-C4-N6", "value_degrees": 107.4}
{"angle": "O5-C4-N6", "value_degrees": 125.4}
{"angle": "C4-N6-C7", "value_degrees": 115.0}
{"angle": "N6-C7-O8", "value_degrees": 125.7}
{"angle": "N6-C7-C9", "value_degrees": 107.2}
{"angle": "O8-C7-C9", "value_degrees": 127.2}
{"angle": "C7-C9-O10", "value_degrees": 105.8}
{"angle": "C7-C9-C3", "value_degrees": 105.4}
{"angle": "O10-C9-C3", "value_degrees": 114.1}

O=C(O)C[C@@H](Br)Oc1ccccc1

{"bond": "O1=C2", "length_angstrom": 1.202}
{"bond": "C2-O3", "length_angstrom": 1.345}
{"bond": "C2-C4", "length_angstrom": 1.508}
{"bond": "C4-C5", "length_angstrom": 1.507}
{"bond": "C5-Br6", "length_angstrom": 1.979}
{"bond": "C5-O7", "length_angstrom": 1.377}
{"bond": "O7-C8", "length_angstrom": 1.377}
{"bond": "C8:C9", "length_angstrom": 1.388}
{"bond": "C9:C10", "length_angstrom": 1.394}
{"bond": "C10:C11", "length_angstrom": 1.387}
{"bond": "C11:C12", "length_angstrom": 1.393}
{"bond": "C12:C13", "length_angstrom": 1.385}
{"bond": "C13:C8", "length_angstrom": 1.391}

{"angle": "O1-C2-O3", "value_degrees": 123.3}
{"angle": "O1-C2-C4", "value_degrees": 125.1}
{"angle": "O3-C2-C4", "value_degrees": 111.6}
{"angle": "C2-C4-C5", "value_degrees": 110.1}
{"angle": "C4-C5-Br6", "value_degrees": 108.2}
{"angle": "C4-C5-O7", "value_degrees": 107.5}
{"angle": "Br6-C5-O7", "value_degrees": 111.4}
{"angle": "C5-O7-C8", "value_degrees": 119.1}
{"angle": "O7-C8-C9", "value_degrees": 124.3}
{"angle": "O7-C8-C13", "value_degrees": 114.8}
{"angle": "C9-C8-C13", "value_degrees": 120.9}
{"angle": "C8-C9-C10", "value_degrees": 118.8}
{"angle": "C9-C10-C11", "value_degrees": 121.0}
{"angle": "C10-C11-C12", "value_degrees": 119.4}

N/C=C/CCc1ccccc1

{"bond": "N1-C2", "length_angstrom": 1.398}
{"bond": "C2=C3", "length_angstrom": 1.335}
{"bond": "C3-C4", "length_angstrom": 1.495}
{"bond": "C4-C5", "length_angstrom": 1.539}
{"bond": "C5-C6", "length_angstrom": 1.502}
{"bond": "C6:C7", "length_angstrom": 1.394}
{"bond": "C7:C8", "length_angstrom": 1.391}
{"bond": "C8:C9", "length_angstrom": 1.390}
{"bond": "C9:C10", "length_angstrom": 1.391}
{"bond": "C10:C11", "length_angstrom": 1.390}
{"bond": "C11:C6", "length_angstrom": 1.395}

{"angle": "N1-C2-C3", "value_degrees": 125.9}
{"angle": "C2-C3-C4", "value_degrees": 123.4}
{"angle": "C3-C4-C5", "value_degrees": 112.9}
{"angle": "C4-C5-C6", "value_degrees": 112.2}
{"angle": "C5-C6-C7", "value_degrees": 121.3}
{"angle": "C5-C6-C11", "value_degrees": 120.2}
{"angle": "C7-C6-C11", "value_degrees": 118.4}
{"angle": "C6-C7-C8", "value_degrees": 120.9}
{"angle": "C7-C8-C9", "value_degrees": 120.1}
{"angle": "C8-C9-C10", "value_degrees": 119.5}
{"angle": "C9-C10-C11", "value_degrees": 120.0}
{"angle": "C10-C11-C6", "value_degrees": 121.0}